## Bonds broken and formed (computed, isolated molecules, 298.15 K, bond dissociation enthalpies in kJ/mol, ±1.9 kJ/mol)

CCOC(=O)C(N)C(C)C + CCl (chloromethane) → CCOC(=O)C(C)N + CC(C)Cl: ΔH -15 kJ/mol
  broken: C-C in CCOC(=O)C(N)C(C)C 290, C-Cl in CCl (chloromethane) 350
  formed: C-C in CCOC(=O)C(C)N 298, C-Cl in CC(C)Cl 357

NC(=O)[SiH2]CCc1ccccc1 + N (ammonia) → NN (hydrazine) + O=C[SiH2]CCc1ccccc1: ΔH 231 kJ/mol
  broken: N-C in NC(=O)[SiH2]CCc1ccccc1 390, N-H in N (ammonia) 449
  formed: N-N in NN (hydrazine) 274, C-H in O=C[SiH2]CCc1ccccc1 334

C=NN + C (methane) → CC=NN + [H][H] (hydrogen): ΔH 34 kJ/mol
  broken: C-H in C=NN 424, C-H in C (methane) 438
  formed: C-C in CC=NN 393, H-H in [H][H] (hydrogen) 435

ClCC=Cc1cccs1 + [H][H] (hydrogen) → CC=Cc1cccs1 + Cl (hydrogen chloride): ΔH -71 kJ/mol
  broken: C-Cl in ClCC=Cc1cccs1 266, H-H in [H][H] (hydrogen) 435
  formed: C-H in CC=Cc1cccs1 341, Cl-H in Cl (hydrogen chloride) 431

OCCCC=S + [H][H] (hydrogen) → C=S + CCCO (1-propanol): ΔH -18 kJ/mol
  broken: C-C in OCCCC=S 357, H-H in [H][H] (hydrogen) 435
  formed: C-H in C=S 385, C-H in CCCO (1-propanol) 425

CC(=O)C#N + S (hydrogen sulfide) → CS (methanethiol) + N#CC=O: ΔH 59 kJ/mol
  broken: C-C in CC(=O)C#N 370, S-H in S (hydrogen sulfide) 380
  formed: C-S in CS (methanethiol) 311, C-H in N#CC=O 380